## Calculated heats of reaction (isolated molecules, 298.15 K, machine-learned potential, ±0.6 kcal/mol)

| reaction | heat of reaction (kcal/mol) | ΔG (kcal/mol) |
| --- | --- | --- |
| OC1CC(Cl)S1 + Cl = ClC1CC(Cl)S1 + O | -2.0 | -2.5 |
| ClC1C=CS1 + Cl = ClC1CC(Cl)S1 | -17.7 | -7.1 |
| O=S1C(Cl)CC1Cl + O = ClC1CC(Cl)S1 + OO | 50.4 | 48.9 |
| ClC1CC(Cl)(Cl)S1 + Cl = ClC1CC(Cl)S1 + ClCl | 25.8 | 25.1 |
| CC(=O)OCO + CCC(N)C(=O)O = CCC(N)C(=O)OCOC(C)=O + O | 1.5 | 3.3 |
| CC(=O)O + CCC(N)C(=O)OCO = CCC(N)C(=O)OCOC(C)=O + O | 1.6 | 3.3 |
| CC(=O)OCOC(=O)C(N)CCCl + Cl = CCC(N)C(=O)OCOC(C)=O + ClCl | 28.5 | 28.0 |
| CC + CCC(N)C(=O)OCOC=O = CCC(N)C(=O)OCOC(C)=O + C | -11.8 | -11.1 |